Calculated enthalpies of homolysis (isolated molecules, 298.15 K, some bonds left out, ±2 kJ/mol)

CNC1CCCOC1

bond	radicals formed	enthalpy of homolysis (kJ/mol)
C-H	CNC1C[CH]COC1 + [H]	419
C-H	CNC1[CH]CCOC1 + [H]	418
C-H	CNC1[CH]OCCC1 + [H]	404
C-H	CNC1CC[CH]OC1 + [H]	403
N-H	C[N]C1CCCOC1 + [H]	395
C-H	CN[C]1CCCOC1 + [H]	388
C-H	[CH2]NC1CCCOC1 + [H]	384
C-N	C[NH] + [CH]1CCCOC1	350
C-N	[CH3] + [NH]C1CCCOC1	341

CCCOC(=O)C(N)N

bond	radicals formed	enthalpy of homolysis (kJ/mol)
C-H	[CH2]CCOC(=O)C(N)N + [H]	425
N-H	CCCOC(=O)C([NH])N + [H]	425
C-O	CCC[O] + NC(N)[C]=O	415
C-H	C[CH]COC(=O)C(N)N + [H]	415
C-H	CC[CH]OC(=O)C(N)N + [H]	412
C-C	[CH3] + [CH2]COC(=O)C(N)N	380
C-C	[CH2]C + [CH2]OC(=O)C(N)N	374
C-C	CCCO[C]=O + N[CH]N	355
C-H	CCCOC(=O)[C](N)N + [H]	315
C-N	CCCOC(=O)[CH]N + [NH2]	290